## Enthalpies of homolysis (computed, gas phase, 298.15 K, ±0.02 eV)

### O=C(CCO)ON=CC(F)F

bond: radicals formed; enthalpy of homolysis (eV)
- O-H: [O]CCC(=O)ON=CC(F)F + hydrogen atom ([H]); 4.672
- C-H: O=C(CCO)ON=[C]C(F)F + hydrogen atom ([H]); 4.649
- C-F: O=C(CCO)ON=C[CH]F + fluorine atom ([F]); 4.561
- C-C: [CH]=NOC(=O)CCO + F[CH]F; 4.206
- C-H: O=C([CH]CO)ON=CC(F)F + hydrogen atom ([H]); 4.177
- C-O: [CH2]CC(=O)ON=CC(F)F + hydroxyl radical ([OH]); 4.169
- C-H: O=C(C[CH]O)ON=CC(F)F + hydrogen atom ([H]); 4.131
- C-C: O=[C]ON=CC(F)F + [CH2]CO; 4.112
- C-H: O=C(CCO)ON=C[C](F)F + hydrogen atom ([H]); 4.085
- C-C: [CH2]C(=O)ON=CC(F)F + [CH2]O; 3.688
- C-O: O=[C]CCO + [O]N=CC(F)F; 3.190
- N-O: [O]C(=O)CCO + [N]=CC(F)F; 2.304

### COS(=O)(=O)OCC1CO1

- C-H: COS(=O)(=O)OC[C]1CO1 + hydrogen atom ([H]); 4.542
- C-H: COS(=O)(=O)OCC1[CH]O1 + hydrogen atom ([H]); 4.517
- C-H: [CH2]OS(=O)(=O)OCC1CO1 + hydrogen atom ([H]); 4.433
- C-H: COS(=O)(=O)O[CH]C1CO1 + hydrogen atom ([H]); 4.261
- C-C: [CH2]OS(=O)(=O)OC + [CH]1CO1; 4.222
- C-O: methyl radical ([CH3]) + [O]S(=O)(=O)OCC1CO1; 3.855
- C-O: COS([O])(=O)=O + [CH2]C1CO1; 3.755
- O-S: CO[S](=O)=O + [O]CC1CO1; 3.714
- O-S: methoxy radical (C[O]) + O=[S](=O)OCC1CO1; 3.696

### O=[N+]([O-])C(F)(F)c1cocn1

- C-H: O=[N+]([O-])C(F)(F)c1[c]ocn1 + hydrogen atom ([H]); 5.345
- C-H: O=[N+]([O-])C(F)(F)c1co[c]n1 + hydrogen atom ([H]); 5.231
- C-C: O=[N+]([O-])[C](F)F + [c]1cocn1; 4.924
- C-F: O=[N+]([O-])[C](F)c1cocn1 + fluorine atom ([F]); 4.740
- C-N: O=[N+][O-] + F[C](F)c1cocn1; 2.465